Reaction enthalpies from bond strengths (computed, isolated molecules, 298.15 K, bond dissociation enthalpies in kJ/mol, machine-learned potential, ±2 kJ/mol):

COC(=O)CSCBr + O (water) → COC(=O)CSCO + Br (hydrogen bromide); broken C-Br in COC(=O)CSCBr 264.9, O-H in O (water) 496.4; formed C-O in COC(=O)CSCO 379.1, Br-H in Br (hydrogen bromide) 364.7; ΔH 761.3 - 743.8 = 17.5 kJ/mol